# Bond lengths and angles (computed, gas phase, atoms numbered as in the SMILES, hydrogens last)

## CP(C)c1cccc(C[C@@H]2C[C@@H]3CCC[C@H]3N2)n1

{"bond": "C1-P2", "length_angstrom": 1.835}
{"bond": "P2-C3", "length_angstrom": 1.839}
{"bond": "P2-C4", "length_angstrom": 1.845}
{"bond": "C4:C5", "length_angstrom": 1.392}
{"bond": "C5:C6", "length_angstrom": 1.390}
{"bond": "C6:C7", "length_angstrom": 1.385}
{"bond": "C7:C8", "length_angstrom": 1.398}
{"bond": "C8-C9", "length_angstrom": 1.500}
{"bond": "C9-C10", "length_angstrom": 1.538}
{"bond": "C10-C11", "length_angstrom": 1.553}
{"bond": "C11-C12", "length_angstrom": 1.517}
{"bond": "C12-C13", "length_angstrom": 1.518}
{"bond": "C13-C14", "length_angstrom": 1.564}
{"bond": "C14-C15", "length_angstrom": 1.558}
{"bond": "C15-C16", "length_angstrom": 1.516}
{"bond": "C16-N17", "length_angstrom": 1.453}
{"bond": "C8:N18", "length_angstrom": 1.339}
{"bond": "N18:C4", "length_angstrom": 1.342}
{"bond": "N17-C10", "length_angstrom": 1.491}
{"bond": "C16-C12", "length_angstrom": 1.512}

{"angle": "C1-P2-C3", "value_degrees": 98.6}
{"angle": "C1-P2-C4", "value_degrees": 99.3}
{"angle": "C3-P2-C4", "value_degrees": 98.3}
{"angle": "P2-C4-C5", "value_degrees": 119.2}
{"angle": "P2-C4-N18", "value_degrees": 118.5}
{"angle": "C5-C4-N18", "value_degrees": 122.3}
{"angle": "C4-C5-C6", "value_degrees": 118.9}
{"angle": "C5-C6-C7", "value_degrees": 118.7}
{"angle": "C6-C7-C8", "value_degrees": 119.2}
{"angle": "C7-C8-C9", "value_degrees": 121.6}
{"angle": "C7-C8-N18", "value_degrees": 121.9}
{"angle": "C9-C8-N18", "value_degrees": 116.4}
{"angle": "C8-C9-C10", "value_degrees": 113.3}
{"angle": "C9-C10-C11", "value_degrees": 114.0}

## FC/C=C/C=C/C=C/S

{"bond": "F1-C2", "length_angstrom": 1.394}
{"bond": "C2-C3", "length_angstrom": 1.485}
{"bond": "C3=C4", "length_angstrom": 1.341}
{"bond": "C4-C5", "length_angstrom": 1.446}
{"bond": "C5=C6", "length_angstrom": 1.348}
{"bond": "C6-C7", "length_angstrom": 1.443}
{"bond": "C7=C8", "length_angstrom": 1.343}
{"bond": "C8-S9", "length_angstrom": 1.744}

{"angle": "F1-C2-C3", "value_degrees": 110.1}
{"angle": "C2-C3-C4", "value_degrees": 122.9}
{"angle": "C3-C4-C5", "value_degrees": 124.1}
{"angle": "C4-C5-C6", "value_degrees": 123.3}
{"angle": "C5-C6-C7", "value_degrees": 123.9}
{"angle": "C6-C7-C8", "value_degrees": 122.7}
{"angle": "C7-C8-S9", "value_degrees": 127.2}

## FC/C=C/C=C\C=C/S

{"bond": "F1-C2", "length_angstrom": 1.393}
{"bond": "C2-C3", "length_angstrom": 1.486}
{"bond": "C3=C4", "length_angstrom": 1.341}
{"bond": "C4-C5", "length_angstrom": 1.448}
{"bond": "C5=C6", "length_angstrom": 1.351}
{"bond": "C6-C7", "length_angstrom": 1.445}
{"bond": "C7=C8", "length_angstrom": 1.345}
{"bond": "C8-S9", "length_angstrom": 1.754}

{"angle": "F1-C2-C3", "value_degrees": 110.1}
{"angle": "C2-C3-C4", "value_degrees": 123.0}
{"angle": "C3-C4-C5", "value_degrees": 123.1}
{"angle": "C4-C5-C6", "value_degrees": 126.0}
{"angle": "C5-C6-C7", "value_degrees": 126.1}
{"angle": "C6-C7-C8", "value_degrees": 124.2}
{"angle": "C7-C8-S9", "value_degrees": 123.6}

## C[Si](C)(CO)c1ncnc(NC(=O)[C@@H]2C[C@@H]3OCCC[C@@H]32)n1

{"bond": "C1-Si2", "length_angstrom": 1.861}
{"bond": "Si2-C3", "length_angstrom": 1.862}
{"bond": "Si2-C4", "length_angstrom": 1.880}
{"bond": "C4-O5", "length_angstrom": 1.430}
{"bond": "Si2-C6", "length_angstrom": 1.906}
{"bond": "C6:N7", "length_angstrom": 1.345}
{"bond": "N7:C8", "length_angstrom": 1.335}
{"bond": "C8:N9", "length_angstrom": 1.322}
{"bond": "N9:C10", "length_angstrom": 1.343}
{"bond": "C10-N11", "length_angstrom": 1.369}
{"bond": "N11-C12", "length_angstrom": 1.399}
{"bond": "C12=O13", "length_angstrom": 1.212}
{"bond": "C12-C14", "length_angstrom": 1.498}
{"bond": "C14-C15", "length_angstrom": 1.542}
{"bond": "C15-C16", "length_angstrom": 1.542}
{"bond": "C16-O17", "length_angstrom": 1.401}
{"bond": "O17-C18", "length_angstrom": 1.420}
{"bond": "C18-C19", "length_angstrom": 1.517}
{"bond": "C19-C20", "length_angstrom": 1.524}
{"bond": "C20-C21", "length_angstrom": 1.527}
{"bond": "C10:N22", "length_angstrom": 1.331}
{"bond": "N22:C6", "length_angstrom": 1.341}
{"bond": "C21-C14", "length_angstrom": 1.561}
{"bond": "C21-C16", "length_angstrom": 1.546}

{"angle": "C1-Si2-C3", "value_degrees": 112.0}
{"angle": "C1-Si2-C4", "value_degrees": 111.2}
{"angle": "C1-Si2-C6", "value_degrees": 106.6}
{"angle": "C3-Si2-C4", "value_degrees": 113.4}
{"angle": "C3-Si2-C6", "value_degrees": 107.7}
{"angle": "C4-Si2-C6", "value_degrees": 105.3}
{"angle": "Si2-C4-O5", "value_degrees": 111.0}
{"angle": "Si2-C6-N7", "value_degrees": 119.0}
{"angle": "Si2-C6-N22", "value_degrees": 117.2}
{"angle": "N7-C6-N22", "value_degrees": 123.8}
{"angle": "C6-N7-C8", "value_degrees": 114.9}
{"angle": "N7-C8-N9", "value_degrees": 126.3}
{"angle": "C8-N9-C10", "value_degrees": 114.1}
{"angle": "N9-C10-N11", "value_degrees": 114.2}

## C[Si](C)(CO)c1ncnc(NC(=O)[C@@H]2C[C@@H]3OCCC[C@H]32)n1

{"bond": "C1-Si2", "length_angstrom": 1.865}
{"bond": "Si2-C3", "length_angstrom": 1.860}
{"bond": "Si2-C4", "length_angstrom": 1.882}
{"bond": "C4-O5", "length_angstrom": 1.431}
{"bond": "Si2-C6", "length_angstrom": 1.906}
{"bond": "C6:N7", "length_angstrom": 1.345}
{"bond": "N7:C8", "length_angstrom": 1.336}
{"bond": "C8:N9", "length_angstrom": 1.321}
{"bond": "N9:C10", "length_angstrom": 1.344}
{"bond": "C10-N11", "length_angstrom": 1.369}
{"bond": "N11-C12", "length_angstrom": 1.399}
{"bond": "C12=O13", "length_angstrom": 1.211}
{"bond": "C12-C14", "length_angstrom": 1.496}
{"bond": "C14-C15", "length_angstrom": 1.560}
{"bond": "C15-C16", "length_angstrom": 1.529}
{"bond": "C16-O17", "length_angstrom": 1.399}
{"bond": "O17-C18", "length_angstrom": 1.431}
{"bond": "C18-C19", "length_angstrom": 1.537}
{"bond": "C19-C20", "length_angstrom": 1.542}
{"bond": "C20-C21", "length_angstrom": 1.507}
{"bond": "C10:N22", "length_angstrom": 1.333}
{"bond": "N22:C6", "length_angstrom": 1.343}
{"bond": "C21-C14", "length_angstrom": 1.559}
{"bond": "C21-C16", "length_angstrom": 1.512}

{"angle": "C1-Si2-C3", "value_degrees": 112.8}
{"angle": "C1-Si2-C4", "value_degrees": 110.6}
{"angle": "C1-Si2-C6", "value_degrees": 108.5}
{"angle": "C3-Si2-C4", "value_degrees": 112.1}
{"angle": "C3-Si2-C6", "value_degrees": 107.3}
{"angle": "C4-Si2-C6", "value_degrees": 105.2}
{"angle": "Si2-C4-O5", "value_degrees": 111.4}
{"angle": "Si2-C6-N7", "value_degrees": 117.6}
{"angle": "Si2-C6-N22", "value_degrees": 118.4}
{"angle": "N7-C6-N22", "value_degrees": 124.0}
{"angle": "C6-N7-C8", "value_degrees": 114.9}
{"angle": "N7-C8-N9", "value_degrees": 126.2}
{"angle": "C8-N9-C10", "value_degrees": 114.2}
{"angle": "N9-C10-N11", "value_degrees": 113.5}